Electron affinities of radicals (computed, gas phase, 298.15 K, from a machine-learned potential, ±0.5 kcal/mol)

radical,anion,electron affinity (kcal/mol)
C[C](C#N)C1CCC1,C[C-](C#N)C1CCC1,28.7